**Enthalpies of homolysis (computed, isolated molecules, 298.15 K, some bonds left out, from a machine-learned potential, ±2 kJ/mol)**

NCC1CCCC1OO:

{"bond": "N-H", "radicals_formed": "[NH]CC1CCCC1OO + hydrogen atom, [H]", "enthalpy_of_homolysis_kj_per_mol": 424.9}
{"bond": "C-H", "radicals_formed": "NCC1CC[CH]C1OO + hydrogen atom, [H]", "enthalpy_of_homolysis_kj_per_mol": 407.1}
{"bond": "C-H", "radicals_formed": "NCC1[CH]CCC1OO + hydrogen atom, [H]", "enthalpy_of_homolysis_kj_per_mol": 404.1}
{"bond": "C-H", "radicals_formed": "NCC1C[CH]CC1OO + hydrogen atom, [H]", "enthalpy_of_homolysis_kj_per_mol": 403.8}
{"bond": "C-H", "radicals_formed": "NC[C]1CCCC1OO + hydrogen atom, [H]", "enthalpy_of_homolysis_kj_per_mol": 397.4}
{"bond": "C-H", "radicals_formed": "N[CH]C1CCCC1OO + hydrogen atom, [H]", "enthalpy_of_homolysis_kj_per_mol": 393.9}
{"bond": "C-N", "radicals_formed": "amino radical, [NH2] + [CH2]C1CCCC1OO", "enthalpy_of_homolysis_kj_per_mol": 372.1}
{"bond": "O-H", "radicals_formed": "NCC1CCCC1O[O] + hydrogen atom, [H]", "enthalpy_of_homolysis_kj_per_mol": 368.3}
{"bond": "C-C", "radicals_formed": "[CH2]N + OOC1[CH]CCC1", "enthalpy_of_homolysis_kj_per_mol": 346.8}
{"bond": "C-O", "radicals_formed": "NCC1[CH]CCC1 + [O]O", "enthalpy_of_homolysis_kj_per_mol": 306.8}
{"bond": "O-O", "radicals_formed": "NCC1CCCC1[O] + hydroxyl radical, [OH]", "enthalpy_of_homolysis_kj_per_mol": 197.9}

COC(C(=O)O)C(=O)O:

{"bond": "O-H", "radicals_formed": "COC(C([O])=O)C(=O)O + hydrogen atom, [H]", "enthalpy_of_homolysis_kj_per_mol": 474.7}
{"bond": "C-O", "radicals_formed": "COC([C]=O)C(=O)O + hydroxyl radical, [OH]", "enthalpy_of_homolysis_kj_per_mol": 464.0}
{"bond": "C-H", "radicals_formed": "[CH2]OC(C(=O)O)C(=O)O + hydrogen atom, [H]", "enthalpy_of_homolysis_kj_per_mol": 414.8}
{"bond": "C-O", "radicals_formed": "methyl radical, [CH3] + [O]C(C(=O)O)C(=O)O", "enthalpy_of_homolysis_kj_per_mol": 368.3}
{"bond": "C-H", "radicals_formed": "CO[C](C(=O)O)C(=O)O + hydrogen atom, [H]", "enthalpy_of_homolysis_kj_per_mol": 345.4}
{"bond": "C-C", "radicals_formed": "CO[CH]C(=O)O + O=[C]O", "enthalpy_of_homolysis_kj_per_mol": 323.0}
{"bond": "C-O", "radicals_formed": "methoxy radical, C[O] + O=C(O)[CH]C(=O)O", "enthalpy_of_homolysis_kj_per_mol": 318.7}